**Bond lengths and angles (calculated, isolated molecules, atoms numbered as in the SMILES, hydrogens last)**

**CN(C)c1c(N)ccc(CSc2cnncn2)c1C(F)F**

bond: length (Å)
- C1-N2: 1.454
- N2-C3: 1.450
- N2-C4: 1.429
- C4:C5: 1.407
- C5-N6: 1.395
- C5:C7: 1.394
- C7:C8: 1.384
- C8:C9: 1.392
- C9-C10: 1.502
- C10-S11: 1.822
- S11-C12: 1.740
- C12:C13: 1.414
- C13:N14: 1.314
- N14:N15: 1.347
- N15:C16: 1.319
- C16:N17: 1.345
- C9:C18: 1.401
- C18-C19: 1.500
- C19-F20: 1.368
- C19-F21: 1.368
- C18:C4: 1.402
- N17:C12: 1.321

angle: value (degrees)
- C1-N2-C3: 114.3
- C1-N2-C4: 116.3
- C3-N2-C4: 115.6
- N2-C4-C5: 122.2
- N2-C4-C18: 118.5
- C5-C4-C18: 119.3
- C4-C5-N6: 121.2
- C4-C5-C7: 119.0
- N6-C5-C7: 119.7
- C5-C7-C8: 121.0
- C7-C8-C9: 121.1
- C8-C9-C10: 118.9
- C8-C9-C18: 118.1
- C10-C9-C18: 122.9

**CN(C)c1c(N)n[nH]c1Cl**

bond: length (Å)
- C1-N2: 1.453
- N2-C3: 1.459
- N2-C4: 1.407
- C4:C5: 1.419
- C5-N6: 1.387
- C5:N7: 1.322
- N7:N8: 1.357
- N8:C9: 1.349
- C9-Cl10: 1.706
- C9:C4: 1.381

angle: value (degrees)
- C1-N2-C3: 112.0
- C1-N2-C4: 115.7
- C3-N2-C4: 112.6
- N2-C4-C5: 123.4
- N2-C4-C9: 133.5
- C5-C4-C9: 103.0
- C4-C5-N6: 124.4
- C4-C5-N7: 112.8
- N6-C5-N7: 122.7
- C5-N7-N8: 104.1
- N7-N8-C9: 112.4
- N8-C9-Cl10: 120.2
- N8-C9-C4: 107.7
- Cl10-C9-C4: 132.2

**CN(C)c1c(NO)cnc(CN[C@@H](c2nnsn2)[Si](C)(C)C)c1N**

bond: length (Å)
- C1-N2: 1.452
- N2-C3: 1.453
- N2-C4: 1.423
- C4:C5: 1.401
- C5-N6: 1.417
- N6-O7: 1.424
- C5:C8: 1.392
- C8:N9: 1.335
- N9:C10: 1.330
- C10-C11: 1.498
- C11-N12: 1.467
- N12-C13: 1.456
- C13-C14: 1.492
- C14:N15: 1.376
- N15:N16: 1.294
- N16:S17: 1.652
- S17:N18: 1.617
- C13-Si19: 1.913
- Si19-C20: 1.867
- Si19-C21: 1.863
- Si19-C22: 1.862
- C10:C23: 1.406
- C23-N24: 1.380
- C23:C4: 1.401
- N18:C14: 1.322

angle: value (degrees)
- C1-N2-C3: 113.8
- C1-N2-C4: 118.2
- C3-N2-C4: 114.2
- N2-C4-C5: 125.2
- N2-C4-C23: 116.9
- C5-C4-C23: 117.9
- C4-C5-N6: 119.1
- C4-C5-C8: 119.2
- N6-C5-C8: 121.7
- C5-N6-O7: 111.2
- C5-C8-N9: 122.6
- C8-N9-C10: 119.0
- N9-C10-C11: 117.5
- N9-C10-C23: 122.6

**CN(C)c1c(OC[C@@]23CCCCC[C@H]2CC3)ccnc1Cl**

bond: length (Å)
- C1-N2: 1.452
- N2-C3: 1.452
- N2-C4: 1.408
- C4:C5: 1.407
- C5-O6: 1.347
- O6-C7: 1.427
- C7-C8: 1.515
- C8-C9: 1.517
- C9-C10: 1.530
- C10-C11: 1.536
- C11-C12: 1.536
- C12-C13: 1.544
- C13-C14: 1.513
- C14-C15: 1.542
- C15-C16: 1.549
- C5:C17: 1.394
- C17:C18: 1.386
- C18:N19: 1.332
- N19:C20: 1.322
- C20-Cl21: 1.731
- C20:C4: 1.400
- C14-C8: 1.549
- C16-C8: 1.552

angle: value (degrees)
- C1-N2-C3: 113.3
- C1-N2-C4: 114.4
- C3-N2-C4: 117.6
- N2-C4-C5: 124.0
- N2-C4-C20: 120.5
- C5-C4-C20: 115.5
- C4-C5-O6: 116.1
- C4-C5-C17: 119.7
- O6-C5-C17: 124.2
- C5-O6-C7: 118.0
- O6-C7-C8: 106.9
- C7-C8-C9: 112.4
- C7-C8-C14: 112.0
- C7-C8-C16: 109.6

**CN(C)c1c(S(=O)(=O)NCc2ncns2)nnc2c1CCCC2**

bond: length (Å)
- C1-N2: 1.454
- N2-C3: 1.453
- N2-C4: 1.391
- C4:C5: 1.406
- C5-S6: 1.787
- S6=O7: 1.432
- S6=O8: 1.423
- S6-N9: 1.629
- N9-C10: 1.462
- C10-C11: 1.501
- C11:N12: 1.309
- N12:C13: 1.362
- C13:N14: 1.315
- N14:S15: 1.647
- C5:N16: 1.328
- N16:N17: 1.318
- N17:C18: 1.341
- C18:C19: 1.398
- C19-C20: 1.504
- C20-C21: 1.522
- C21-C22: 1.522
- C22-C23: 1.522
- C19:C4: 1.403
- S15:C11: 1.710
- C23-C18: 1.505

angle: value (degrees)
- C1-N2-C3: 113.3
- C1-N2-C4: 120.4
- C3-N2-C4: 117.9
- N2-C4-C5: 125.3
- N2-C4-C19: 120.2
- C5-C4-C19: 114.5
- C4-C5-S6: 124.0
- C4-C5-N16: 124.5
- S6-C5-N16: 111.1
- C5-S6-O7: 106.8
- C5-S6-O8: 108.8
- C5-S6-N9: 105.1
- O7-S6-O8: 121.6
- O7-S6-N9: 106.3

**CN(C)c1c([N+](=O)[O-])ccc(S(C)(=O)=O)c1OC(F)(F)F**

bond: length (Å)
- C1-N2: 1.451
- N2-C3: 1.454
- N2-C4: 1.389
- C4:C5: 1.399
- C5-N6: 1.464
- N6=O7: 1.223
- N6-O8: 1.221
- C5:C9: 1.387
- C9:C10: 1.382
- C10:C11: 1.393
- C11-S12: 1.781
- S12-C13: 1.762
- S12=O14: 1.429
- S12=O15: 1.432
- C11:C16: 1.388
- C16-O17: 1.385
- O17-C18: 1.369
- C18-F19: 1.329
- C18-F20: 1.320
- C18-F21: 1.319
- C16:C4: 1.408

angle: value (degrees)
- C1-N2-C3: 113.9
- C1-N2-C4: 120.0
- C3-N2-C4: 117.2
- N2-C4-C5: 125.7
- N2-C4-C16: 119.1
- C5-C4-C16: 115.1
- C4-C5-N6: 119.8
- C4-C5-C9: 124.0
- N6-C5-C9: 116.1
- C5-N6-O7: 116.8
- C5-N6-O8: 117.7
- O7-N6-O8: 125.5
- C5-C9-C10: 119.1
- C9-C10-C11: 119.2